# Bond lengths and angles, calculated (gas phase, atoms numbered as in the SMILES, hydrogens last)

## CC[C@@]1(Br)NCN[C@@](Cl)(CN)[C@H]1NN

bond     length (Å)
C1-C2    1.522
C2-C3    1.524
C3-Br4   2.082
C3-N5    1.405
N5-C6    1.447
C6-N7    1.452
N7-C8    1.418
C8-Cl9   1.873
C8-C10   1.526
C10-N11  1.455
C8-C12   1.556
C12-N13  1.461
N13-N14  1.432
C12-C3   1.547
C1-H15   1.088
C1-H16   1.088
C1-H17   1.091
C2-H18   1.089
C2-H19   1.089
N5-H20   1.009
C6-H21   1.087
C6-H22   1.099
N7-H23   1.012
C10-H24  1.096
C10-H25  1.089
N11-H26  1.010
N11-H27  1.012
C12-H28  1.087
N13-H29  1.011
N14-H30  1.012
N14-H31  1.016

angle       value (degrees)
C1-C2-C3    114.9
C2-C3-Br4   103.5
C2-C3-N5    112.0
C2-C3-C12   112.6
Br4-C3-N5   110.2
Br4-C3-C12  106.7
N5-C3-C12   111.4
C3-N5-C6    115.5
N5-C6-N7    107.7
C6-N7-C8    114.2
N7-C8-Cl9   110.8
N7-C8-C10   109.1
N7-C8-C12   111.0
Cl9-C8-C10  103.6

## CC[C@@]1(Br)NCN[C@](Cl)(CN)[C@H]1NN

bond     length (Å)
C1-C2    1.526
C2-C3    1.531
C3-Br4   2.150
C3-N5    1.381
N5-C6    1.445
C6-N7    1.457
N7-C8    1.449
C8-Cl9   1.826
C8-C10   1.541
C10-N11  1.443
C8-C12   1.551
C12-N13  1.455
N13-N14  1.424
C12-C3   1.544
C1-H15   1.089
C1-H16   1.090
C1-H17   1.084
C2-H18   1.090
C2-H19   1.089
N5-H20   1.009
C6-H21   1.087
C6-H22   1.099
N7-H23   1.013
C10-H24  1.087
C10-H25  1.093
N11-H26  1.011
N11-H27  1.011
C12-H28  1.086
N13-H29  1.013
N14-H30  1.010
N14-H31  1.014

angle       value (degrees)
C1-C2-C3    115.8
C2-C3-Br4   100.6
C2-C3-N5    113.1
C2-C3-C12   115.1
Br4-C3-N5   110.8
Br4-C3-C12  104.3
N5-C3-C12   111.8
C3-N5-C6    117.4
N5-C6-N7    108.1
C6-N7-C8    112.4
N7-C8-Cl9   105.4
N7-C8-C10   113.5
N7-C8-C12   107.6
Cl9-C8-C10  103.8

## FC(F)(F)Oc1nsnc1Nc1nnn[nH]1

bond     length (Å)
F1-C2    1.320
C2-F3    1.316
C2-F4    1.320
C2-O5    1.373
O5-C6    1.361
C6:N7    1.295
N7:S8    1.637
S8:N9    1.647
N9:C10   1.312
C10-N11  1.367
N11-C12  1.371
C12:N13  1.311
N13:N14  1.363
N14:N15  1.284
N15:N16  1.354
C10:C6   1.433
N16:C12  1.337
N11-H17  1.006
N16-H18  1.007

angle       value (degrees)
F1-C2-F3    109.2
F1-C2-F4    108.9
F1-C2-O5    111.6
F3-C2-F4    109.2
F3-C2-O5    106.2
F4-C2-O5    111.6
C2-O5-C6    118.6
O5-C6-N7    126.5
O5-C6-C10   118.4
N7-C6-C10   115.1
C6-N7-S8    106.8
N7-S8-N9    98.3
S8-N9-C10   107.3
N9-C10-N11  124.5

## CC(C)(C)/C=C/C=N/CC#N

bond     length (Å)
C1-C2    1.532
C2-C3    1.532
C2-C4    1.524
C2-C5    1.502
C5=C6    1.339
C6-C7    1.453
C7=N8    1.275
N8-C9    1.452
C9-C10   1.468
C10#N11  1.155
C1-H12   1.090
C1-H13   1.090
C1-H14   1.091
C3-H15   1.091
C3-H16   1.091
C3-H17   1.090
C4-H18   1.090
C4-H19   1.090
C4-H20   1.090
C5-H21   1.089
C6-H22   1.081
C7-H23   1.097
C9-H24   1.096
C9-H25   1.090

angle       value (degrees)
C1-C2-C3    109.0
C1-C2-C4    109.6
C1-C2-C5    108.1
C3-C2-C4    109.6
C3-C2-C5    108.1
C4-C2-C5    112.4
C2-C5-C6    127.1
C5-C6-C7    121.3
C6-C7-N8    121.4
C7-N8-C9    115.9
N8-C9-C10   110.4
C9-C10-N11  178.9

## CC(C)(C)/C=C\C=N/CC#N

bond     length (Å)
C1-C2    1.530
C2-C3    1.533
C2-C4    1.533
C2-C5    1.516
C5=C6    1.345
C6-C7    1.459
C7=N8    1.281
N8-C9    1.463
C9-C10   1.468
C10#N11  1.156
C1-H12   1.090
C1-H13   1.091
C1-H14   1.091
C3-H15   1.091
C3-H16   1.088
C3-H17   1.090
C4-H18   1.091
C4-H19   1.088
C4-H20   1.090
C5-H21   1.086
C6-H22   1.082
C7-H23   1.083
C9-H24   1.087
C9-H25   1.092

angle       value (degrees)
C1-C2-C3    108.2
C1-C2-C4    108.2
C1-C2-C5    107.7
C3-C2-C4    110.4
C3-C2-C5    111.2
C4-C2-C5    111.1
C2-C5-C6    130.2
C5-C6-C7    126.1
C6-C7-N8    128.0
C7-N8-C9    118.2
N8-C9-C10   112.6
C9-C10-N11  179.0

## CC(C)(C)/C=C\C=N\CC#N

bond     length (Å)
C1-C2    1.530
C2-C3    1.533
C2-C4    1.532
C2-C5    1.517
C5=C6    1.343
C6-C7    1.455
C7=N8    1.277
N8-C9    1.452
C9-C10   1.468
C10#N11  1.155
C1-H12   1.091
C1-H13   1.090
C1-H14   1.091
C3-H15   1.088
C3-H16   1.091
C3-H17   1.090
C4-H18   1.091
C4-H19   1.088
C4-H20   1.090
C5-H21   1.085
C6-H22   1.082
C7-H23   1.092
C9-H24   1.096
C9-H25   1.090

angle       value (degrees)
C1-C2-C3    108.1
C1-C2-C4    108.2
C1-C2-C5    107.8
C3-C2-C4    110.3
C3-C2-C5    111.2
C4-C2-C5    111.1
C2-C5-C6    129.9
C5-C6-C7    127.2
C6-C7-N8    119.8
C7-N8-C9    115.9
N8-C9-C10   110.3
C9-C10-N11  178.9